Reaction enthalpies from bond strengths, calculated (isolated molecules, 298.15 K, bond dissociation enthalpies in kJ/mol, ±2 kJ/mol)

C=C(C)C(CB(O)O)OC(C)=O + Cl (hydrogen chloride) → C=C(C)C(Cl)OC(C)=O + CB(O)O: ΔH 35.6 kJ/mol
  broken: C-C in C=C(C)C(CB(O)O)OC(C)=O 310.5, Cl-H in Cl (hydrogen chloride) 431.1
  formed: C-Cl in C=C(C)C(Cl)OC(C)=O 292.8, C-H in CB(O)O 413.2

O=[N+]([O-])C1CCCC1Cl + O (water) → O=[N+]([O-])C1C(O)CCC1Cl + [H][H] (hydrogen): ΔH 81.1 kJ/mol
  broken: C-H in O=[N+]([O-])C1CCCC1Cl 405.4, O-H in O (water) 496.4
  formed: C-O in O=[N+]([O-])C1C(O)CCC1Cl 385.3, H-H in [H][H] (hydrogen) 435.4